## Conformers, calculated (gas phase, atoms numbered as in the SMILES, hydrogens last, ±0.4 kJ/mol)

### COc1ccc(/C=C(\C)CC(=O)O)cc1

conformer: shape | relative energy (kJ/mol)
1: C1-O2-C3-C4 -180°; C5-C6-C7-C8 -141°; C7-C8-C10-C11 116°; C8-C10-C11-O12 -5°; C10-C11-O13-H27 179° | 0.0
2: C1-O2-C3-C4 0°; C5-C6-C7-C8 141°; C7-C8-C10-C11 -116°; C8-C10-C11-O12 5°; C10-C11-O13-H27 -179° | 0.4
3: C1-O2-C3-C4 179°; C5-C6-C7-C8 40°; C7-C8-C10-C11 -106°; C8-C10-C11-O12 -86°; C10-C11-O13-H27 -177° | 2.2
4: C1-O2-C3-C4 -180°; C5-C6-C7-C8 -40°; C7-C8-C10-C11 -117°; C8-C10-C11-O12 -90°; C10-C11-O13-H27 -177° | 2.5
5: C1-O2-C3-C4 -1°; C5-C6-C7-C8 -40°; C7-C8-C10-C11 -107°; C8-C10-C11-O12 104°; C10-C11-O13-H27 178° | 3.8

### O=C(/C=C/c1ccc([N+](=O)[O-])cc1)OC[C@H]1CO1

1: O1-C2-C3-C4 -1°; C3-C4-C5-C6 4°; C7-C8-N9-O10 -2°; O1-C2-O14-C15 0°; C2-O14-C15-C16 -80° | 0.0
2: O1-C2-C3-C4 0°; C3-C4-C5-C6 1°; C7-C8-N9-O10 0°; O1-C2-O14-C15 -1°; C2-O14-C15-C16 -86° | 0.6
3: O1-C2-C3-C4 0°; C3-C4-C5-C6 -177°; C7-C8-N9-O10 179°; O1-C2-O14-C15 1°; C2-O14-C15-C16 -179° | 0.8
4: O1-C2-C3-C4 0°; C3-C4-C5-C6 179°; C7-C8-N9-O10 -1°; O1-C2-O14-C15 0°; C2-O14-C15-C16 178° | 3.1

### O=C(/C=C\c1ccc([N+](=O)[O-])cc1)OC[C@H]1CO1

1: O1-C2-C3-C4 153°; C3-C4-C5-C6 -42°; C7-C8-N9-O10 0°; O1-C2-O14-C15 -5°; C2-O14-C15-C16 -73° | 0.0
2: O1-C2-C3-C4 -143°; C3-C4-C5-C6 40°; C7-C8-N9-O10 -3°; O1-C2-O14-C15 7°; C2-O14-C15-C16 120° | 0.7
3: O1-C2-C3-C4 -160°; C3-C4-C5-C6 -140°; C7-C8-N9-O10 179°; O1-C2-O14-C15 7°; C2-O14-C15-C16 154° | 0.9
4: O1-C2-C3-C4 -1°; C3-C4-C5-C6 -40°; C7-C8-N9-O10 -180°; O1-C2-O14-C15 0°; C2-O14-C15-C16 -79° | 3.1
5: O1-C2-C3-C4 0°; C3-C4-C5-C6 41°; C7-C8-N9-O10 -179°; O1-C2-O14-C15 0°; C2-O14-C15-C16 -79° | 3.4

### CSc1c(N)cc2ccccc2c1C(=O)COCc1c[nH]cc1C

1: C1-S2-C3-C4 -72°; C3-C4-N5-H28 -158°; C12-C13-C14-O15 -80°; C13-C14-C16-O17 -54°; C14-C16-O17-C18 163° | 0.0
2: C1-S2-C3-C4 76°; C3-C4-N5-H28 -155°; C12-C13-C14-O15 84°; C13-C14-C16-O17 51°; C14-C16-O17-C18 -164° | 8.9
3: C1-S2-C3-C4 -69°; C3-C4-N5-H28 -28°; C12-C13-C14-O15 -80°; C13-C14-C16-O17 20°; C14-C16-O17-C18 -166° | 10.4
4: C1-S2-C3-C4 -71°; C3-C4-N5-H28 -30°; C12-C13-C14-O15 -80°; C13-C14-C16-O17 178°; C14-C16-O17-C18 -76° | 12.3
5: C1-S2-C3-C4 -75°; C3-C4-N5-H28 156°; C12-C13-C14-O15 -70°; C13-C14-C16-O17 -8°; C14-C16-O17-C18 -83° | 16.5

### C=CCC1=C[C@H]1S(C)(=O)=O

1: C1-C2-C3-C4 -124°; C2-C3-C4-C5 -120°; C5-C6-S7-C8 151° | 0.0
2: C1-C2-C3-C4 122°; C2-C3-C4-C5 0°; C5-C6-S7-C8 -77° | 0.9
3: C1-C2-C3-C4 -118°; C2-C3-C4-C5 6°; C5-C6-S7-C8 -78° | 1.6
4: C1-C2-C3-C4 107°; C2-C3-C4-C5 119°; C5-C6-S7-C8 -77° | 2.2
5: C1-C2-C3-C4 116°; C2-C3-C4-C5 130°; C5-C6-S7-C8 147° | 3.2

### C=C[C@H](C=O)S/C=C/CCl

1: C1-C2-C3-C4 -128°; C2-C3-C4-O5 -21°; C2-C3-S6-C7 60°; C3-S6-C7-C8 -144°; C7-C8-C9-Cl10 -119° | 0.0
2: C1-C2-C3-C4 -129°; C2-C3-C4-O5 -21°; C2-C3-S6-C7 60°; C3-S6-C7-C8 -148°; C7-C8-C9-Cl10 114° | 0.7
3: C1-C2-C3-C4 -126°; C2-C3-C4-O5 138°; C2-C3-S6-C7 -178°; C3-S6-C7-C8 -177°; C7-C8-C9-Cl10 115° | 1.4
4: C1-C2-C3-C4 105°; C2-C3-C4-O5 129°; C2-C3-S6-C7 -174°; C3-S6-C7-C8 -177°; C7-C8-C9-Cl10 114° | 3.3
5: C1-C2-C3-C4 -1°; C2-C3-C4-O5 -27°; C2-C3-S6-C7 63°; C3-S6-C7-C8 -178°; C7-C8-C9-Cl10 -116° | 4.8